Conformers, calculated (gas phase, atoms numbered as in the SMILES, hydrogens last, ±0.4 kJ/mol):

CCc1ccc2cccc(S(C)(=O)=O)c2c1:

conformer: shape | energy above the lowest (kJ/mol)
1: C1-C2-C3-C4 75°; C9-C10-S11-C12 -107° | 0.00
2: C1-C2-C3-C4 -78°; C9-C10-S11-C12 -2° | 13.85
3: C1-C2-C3-C4 -73°; C9-C10-S11-C12 0° | 13.88

CCc1cccc2ccc(Br)cc12:

conformer: shape; energy above the lowest (kJ/mol)
1: C1-C2-C3-C4 -100°; 0.00
2: C1-C2-C3-C4 0°; 1.78

CCc1cccc2ccc(C(C)=O)cc12:

conformer: shape | energy above the lowest (kJ/mol)
1: C1-C2-C3-C4 -100°; C9-C10-C11-C12 179° | 0.00
2: C1-C2-C3-C4 -100°; C9-C10-C11-C12 -1° | 1.67
3: C1-C2-C3-C4 0°; C9-C10-C11-C12 179° | 2.08
4: C1-C2-C3-C4 0°; C9-C10-C11-C12 0° | 3.72